Bond lengths and angles, calculated (gas phase, atoms numbered as in the SMILES, hydrogens last)

C=CC/C=C(\O)CBr

{"bond": "C1=C2", "length_angstrom": 1.332}
{"bond": "C2-C3", "length_angstrom": 1.501}
{"bond": "C3-C4", "length_angstrom": 1.499}
{"bond": "C4=C5", "length_angstrom": 1.336}
{"bond": "C5-O6", "length_angstrom": 1.366}
{"bond": "C5-C7", "length_angstrom": 1.483}
{"bond": "C7-Br8", "length_angstrom": 1.966}

{"angle": "C1-C2-C3", "value_degrees": 124.2}
{"angle": "C2-C3-C4", "value_degrees": 111.6}
{"angle": "C3-C4-C5", "value_degrees": 124.5}
{"angle": "C4-C5-O6", "value_degrees": 121.1}
{"angle": "C4-C5-C7", "value_degrees": 122.5}
{"angle": "O6-C5-C7", "value_degrees": 116.2}
{"angle": "C5-C7-Br8", "value_degrees": 110.5}

C=CC/C=C(/O)CC1CC1

{"bond": "C1=C2", "length_angstrom": 1.332}
{"bond": "C2-C3", "length_angstrom": 1.506}
{"bond": "C3-C4", "length_angstrom": 1.496}
{"bond": "C4=C5", "length_angstrom": 1.337}
{"bond": "C5-O6", "length_angstrom": 1.373}
{"bond": "C5-C7", "length_angstrom": 1.494}
{"bond": "C7-C8", "length_angstrom": 1.511}
{"bond": "C8-C9", "length_angstrom": 1.500}
{"bond": "C9-C10", "length_angstrom": 1.506}
{"bond": "C10-C8", "length_angstrom": 1.500}

{"angle": "C1-C2-C3", "value_degrees": 125.4}
{"angle": "C2-C3-C4", "value_degrees": 114.6}
{"angle": "C3-C4-C5", "value_degrees": 126.6}
{"angle": "C4-C5-O6", "value_degrees": 122.3}
{"angle": "C4-C5-C7", "value_degrees": 127.7}
{"angle": "O6-C5-C7", "value_degrees": 110.0}
{"angle": "C5-C7-C8", "value_degrees": 111.9}
{"angle": "C7-C8-C9", "value_degrees": 118.9}
{"angle": "C7-C8-C10", "value_degrees": 118.5}
{"angle": "C9-C8-C10", "value_degrees": 60.3}
{"angle": "C8-C9-C10", "value_degrees": 59.9}
{"angle": "C9-C10-C8", "value_degrees": 59.9}

C=CC/C=C(\O)CC1CC1

{"bond": "C1=C2", "length_angstrom": 1.334}
{"bond": "C2-C3", "length_angstrom": 1.503}
{"bond": "C3-C4", "length_angstrom": 1.509}
{"bond": "C4=C5", "length_angstrom": 1.339}
{"bond": "C5-O6", "length_angstrom": 1.365}
{"bond": "C5-C7", "length_angstrom": 1.494}
{"bond": "C7-C8", "length_angstrom": 1.510}
{"bond": "C8-C9", "length_angstrom": 1.499}
{"bond": "C9-C10", "length_angstrom": 1.507}
{"bond": "C10-C8", "length_angstrom": 1.500}

{"angle": "C1-C2-C3", "value_degrees": 124.4}
{"angle": "C2-C3-C4", "value_degrees": 112.7}
{"angle": "C3-C4-C5", "value_degrees": 123.7}
{"angle": "C4-C5-O6", "value_degrees": 123.7}
{"angle": "C4-C5-C7", "value_degrees": 124.9}
{"angle": "O6-C5-C7", "value_degrees": 111.4}
{"angle": "C5-C7-C8", "value_degrees": 112.2}
{"angle": "C7-C8-C9", "value_degrees": 118.8}
{"angle": "C7-C8-C10", "value_degrees": 119.2}
{"angle": "C9-C8-C10", "value_degrees": 60.3}
{"angle": "C8-C9-C10", "value_degrees": 59.9}
{"angle": "C9-C10-C8", "value_degrees": 59.8}

C=CC/C=C(/O)CCC=C

{"bond": "C1=C2", "length_angstrom": 1.332}
{"bond": "C2-C3", "length_angstrom": 1.506}
{"bond": "C3-C4", "length_angstrom": 1.497}
{"bond": "C4=C5", "length_angstrom": 1.336}
{"bond": "C5-O6", "length_angstrom": 1.373}
{"bond": "C5-C7", "length_angstrom": 1.493}
{"bond": "C7-C8", "length_angstrom": 1.535}
{"bond": "C8-C9", "length_angstrom": 1.496}
{"bond": "C9=C10", "length_angstrom": 1.332}

{"angle": "C1-C2-C3", "value_degrees": 125.3}
{"angle": "C2-C3-C4", "value_degrees": 114.7}
{"angle": "C3-C4-C5", "value_degrees": 126.6}
{"angle": "C4-C5-O6", "value_degrees": 122.3}
{"angle": "C4-C5-C7", "value_degrees": 127.6}
{"angle": "O6-C5-C7", "value_degrees": 110.1}
{"angle": "C5-C7-C8", "value_degrees": 112.1}
{"angle": "C7-C8-C9", "value_degrees": 112.2}
{"angle": "C8-C9-C10", "value_degrees": 124.2}

C=CC/C=C(\O)CCC=C

{"bond": "C1=C2", "length_angstrom": 1.333}
{"bond": "C2-C3", "length_angstrom": 1.508}
{"bond": "C3-C4", "length_angstrom": 1.502}
{"bond": "C4=C5", "length_angstrom": 1.338}
{"bond": "C5-O6", "length_angstrom": 1.367}
{"bond": "C5-C7", "length_angstrom": 1.493}
{"bond": "C7-C8", "length_angstrom": 1.534}
{"bond": "C8-C9", "length_angstrom": 1.496}
{"bond": "C9=C10", "length_angstrom": 1.332}

{"angle": "C1-C2-C3", "value_degrees": 125.9}
{"angle": "C2-C3-C4", "value_degrees": 116.5}
{"angle": "C3-C4-C5", "value_degrees": 123.6}
{"angle": "C4-C5-O6", "value_degrees": 123.2}
{"angle": "C4-C5-C7", "value_degrees": 125.2}
{"angle": "O6-C5-C7", "value_degrees": 111.6}
{"angle": "C5-C7-C8", "value_degrees": 112.9}
{"angle": "C7-C8-C9", "value_degrees": 112.3}
{"angle": "C8-C9-C10", "value_degrees": 124.5}

C=CC/C=C(/O)CN(C)C

{"bond": "C1=C2", "length_angstrom": 1.332}
{"bond": "C2-C3", "length_angstrom": 1.506}
{"bond": "C3-C4", "length_angstrom": 1.497}
{"bond": "C4=C5", "length_angstrom": 1.334}
{"bond": "C5-O6", "length_angstrom": 1.364}
{"bond": "C5-C7", "length_angstrom": 1.505}
{"bond": "C7-N8", "length_angstrom": 1.460}
{"bond": "N8-C9", "length_angstrom": 1.452}
{"bond": "N8-C10", "length_angstrom": 1.457}

{"angle": "C1-C2-C3", "value_degrees": 125.3}
{"angle": "C2-C3-C4", "value_degrees": 114.6}
{"angle": "C3-C4-C5", "value_degrees": 125.4}
{"angle": "C4-C5-O6", "value_degrees": 120.4}
{"angle": "C4-C5-C7", "value_degrees": 126.7}
{"angle": "O6-C5-C7", "value_degrees": 112.9}
{"angle": "C5-C7-N8", "value_degrees": 109.3}
{"angle": "C7-N8-C9", "value_degrees": 111.0}
{"angle": "C7-N8-C10", "value_degrees": 110.5}
{"angle": "C9-N8-C10", "value_degrees": 110.5}